**Conformers, computed (isolated molecules, atoms numbered as in the SMILES, hydrogens last, ±0.1 kcal/mol)**

CO/C(=N/[C@H]1CS[C@H]2CCCO[C@H]12)c1ccncn1

conformer: shape | energy above the lowest (kcal/mol)
1: C1-O2-C3-N4 -2°; C3-N4-C5-C6 104°; O2-C3-C14-C15 -36°; S7 on C8 equatorial; C5 on C13 equatorial | 0.00
2: C1-O2-C3-N4 0°; C3-N4-C5-C6 156°; O2-C3-C14-C15 -45°; S7 on C8 equatorial; C5 on C13 equatorial | 0.31
3: C1-O2-C3-N4 -3°; C3-N4-C5-C6 134°; O2-C3-C14-C15 116°; S7 on C8 equatorial; C5 on C13 equatorial | 2.85
4: C1-O2-C3-N4 0°; C3-N4-C5-C6 -90°; O2-C3-C14-C15 68°; S7 on C8 equatorial; C5 on C13 equatorial | 4.15

CO/C(=N/[C@H]1CS[C@@H]2CCCO[C@H]21)c1ccncn1

1: C1-O2-C3-N4 -1°; C3-N4-C5-C6 160°; O2-C3-C14-C15 -42°; S7 on C8 equatorial; C5 on C13 equatorial | 0.00
2: C1-O2-C3-N4 -1°; C3-N4-C5-C6 162°; O2-C3-C14-C15 -38°; S7 on C8 equatorial; C5 on C13 equatorial | 0.00
3: C1-O2-C3-N4 -4°; C3-N4-C5-C6 144°; O2-C3-C14-C15 114°; S7 on C8 equatorial; C5 on C13 equatorial | 3.01
4: C1-O2-C3-N4 -3°; C3-N4-C5-C6 113°; O2-C3-C14-C15 89°; S7 on C8 equatorial; C5 on C13 equatorial | 3.19
5: C1-O2-C3-N4 -1°; C3-N4-C5-C6 161°; O2-C3-C14-C15 -40° | 5.64

CO/C(=N/[C@H]1CS[C@@H]2CCCO[C@@H]21)c1ccncn1

1: C1-O2-C3-N4 0°; C3-N4-C5-C6 96°; O2-C3-C14-C15 -33°; S7 on C8 axial; C5 on C13 equatorial | 0.00
2: C1-O2-C3-N4 0°; C3-N4-C5-C6 172°; O2-C3-C14-C15 -25°; S7 on C8 axial; C5 on C13 equatorial | 1.53
3: C1-O2-C3-N4 -1°; C3-N4-C5-C6 148°; O2-C3-C14-C15 -47°; S7 on C8 equatorial; C5 on C13 axial | 1.55
4: C1-O2-C3-N4 0°; C3-N4-C5-C6 153°; O2-C3-C14-C15 -46° | 4.16

CCO[C@H](Br)Oc1cnccn1

1: C1-C2-O3-C4 -172°; C2-O3-C4-Br5 68°; O3-C4-O6-C7 -161°; C4-O6-C7-C8 -171° | 0.00
2: C1-C2-O3-C4 -175°; C2-O3-C4-Br5 -72°; O3-C4-O6-C7 -165°; C4-O6-C7-C8 -168° | 1.01
3: C1-C2-O3-C4 104°; C2-O3-C4-Br5 68°; O3-C4-O6-C7 -161°; C4-O6-C7-C8 -170° | 1.05
4: C1-C2-O3-C4 -174°; C2-O3-C4-Br5 68°; O3-C4-O6-C7 -81°; C4-O6-C7-C8 175° | 1.71
5: C1-C2-O3-C4 109°; C2-O3-C4-Br5 67°; O3-C4-O6-C7 -84°; C4-O6-C7-C8 177° | 2.54

COCCCCNC(C)=O

1: C1-O2-C3-C4 -180°; O2-C3-C4-C5 -78°; C3-C4-C5-C6 55°; C4-C5-C6-N7 52°; C5-C6-N7-C8 85°; hydrogen bond N7-H···O2 2.23 Å | 0.00
2: C1-O2-C3-C4 176°; O2-C3-C4-C5 54°; C3-C4-C5-C6 54°; C4-C5-C6-N7 -78°; C5-C6-N7-C8 -178°; hydrogen bond N7-H···O2 2.10 Å | 0.83
3: C1-O2-C3-C4 -179°; O2-C3-C4-C5 58°; C3-C4-C5-C6 65°; C4-C5-C6-N7 63°; C5-C6-N7-C8 -102° | 0.86
4: C1-O2-C3-C4 -68°; O2-C3-C4-C5 -48°; C3-C4-C5-C6 -56°; C4-C5-C6-N7 78°; C5-C6-N7-C8 177°; hydrogen bond N7-H···O2 2.04 Å | 1.48
5: C1-O2-C3-C4 -180°; O2-C3-C4-C5 62°; C3-C4-C5-C6 178°; C4-C5-C6-N7 63°; C5-C6-N7-C8 -99° | 1.59

CCO[C@](S)(C#N)N(C)c1nc(NC(=O)c2nnno2)ns1

1: C1-C2-O3-C4 -179°; C2-O3-C4-S5 60°; O3-C4-S5-H28 60°; O3-C4-N8-C9 166°; C4-N8-C10-N11 -156° | 0.00
2: C1-C2-O3-C4 177°; C2-O3-C4-S5 58°; O3-C4-S5-H28 61°; O3-C4-N8-C9 166°; C4-N8-C10-N11 -156° | 0.53
3: C1-C2-O3-C4 64°; C2-O3-C4-S5 44°; O3-C4-S5-H28 -175°; O3-C4-N8-C9 14°; C4-N8-C10-N11 12° | 3.71
4: C1-C2-O3-C4 -173°; C2-O3-C4-S5 70°; O3-C4-S5-H28 -171°; O3-C4-N8-C9 -41°; C4-N8-C10-N11 154° | 3.81